Proton affinities (computed, gas phase, 298.15 K, ±0.5 kcal/mol):

CC(=O)N1CCOC(N)C1:

ion formed	atom	proton affinity (kcal/mol)
CC(=O)N1CCOC([NH3+])C1	N	221.1
CC(=[OH+])N1CCOC(N)C1	O	217.6

CSCC(=O)OCC(=O)O:

ion formed	atom	proton affinity (kcal/mol)
C[SH+]CC(=O)OCC(=O)O	S	203.6
CSCC(=[OH+])OCC(=O)O	O	202.9
CSCC(=O)[OH+]CC(=O)O	O	184.0